# Calculated isomers (isolated molecules, 298.15 K)

## C6H14OSSi (±0.018 eV)

| isomer | relative enthalpy (eV) |
| --- | --- |
| CSC(=O)C[Si](C)(C)C | 0.000 |
| CS[C@@H]1O[C@H]1[Si](C)(C)C | 1.755 |
| CS/C=C\O[Si](C)(C)C | 0.033 |
| C[Si](C)(C)[C@@H](O)/C=C\S | 1.207 |
| C[Si](C)(C)/C=C/OCS | 1.328 |
| C[Si](C)(C)CC(=S)CO | 0.749 |
| C[S@@](=O)/C=C/[Si](C)(C)C | 1.673 |
| CC(=O)SC[Si](C)(C)C | 0.054 |

## C7H13NO4 (±0.01 eV)

| isomer | relative enthalpy (eV) |
| --- | --- |
| CC(=O)C[C@@H](O)[C@H](O)NC(C)=O | 0.000 |
| CC(=O)C[C@@H](O)[C@@H](O)NC(C)=O | 0.008 |

## C11H18F3N3O2S (±0.013 eV)

| isomer | relative enthalpy (eV) |
| --- | --- |
| O=C(N[C@@H]1CCCCCN1)N[C@H]1OCS[C@@H]1C(F)(F)F | 0.000 |
| O=C(N[C@@H]1CCCCCN1)N[C@@H]1OCS[C@H]1C(F)(F)F | 0.110 |
| O=C(N[C@@H]1CCCCCN1)N[C@@H]1OCS[C@@H]1C(F)(F)F | 0.183 |
| O=C(N[C@@H]1CCCCCN1)N[C@H]1OCS[C@H]1C(F)(F)F | 0.193 |

## C8H12F3NO2 (±0.01 eV)

| isomer | relative enthalpy (eV) |
| --- | --- |
| FC(F)(F)O[C@@H]1C[C@@H]2OCCC[C@H]2N1 | 0.132 |
| FC(F)(F)O[C@@H]1C[C@H]2OCCC[C@@H]2N1 | 0.418 |
| FC(F)(F)O[C@@H]1C[C@H]2OCCC[C@H]2N1 | 0.000 |
| FC(F)(F)O[C@@H]1C[C@@H]2OCCC[C@@H]2N1 | 0.054 |

## C9H11NO2 (±0.01 eV)

| isomer | relative enthalpy (eV) |
| --- | --- |
| C=CC/C=C/C(=O)OCCC#N | 0.000 |
| C=CC/C=C\C(=O)OCCC#N | 0.081 |

## C14H19NS (±0.03 eV)

| isomer | relative enthalpy (eV) |
| --- | --- |
| C(=N\c1ccccc1)/[C@@H]1CCCCSCC1 | 0.000 |
| CN(c1ccc2c(c1)CSCC2)C1CCC1 | 0.348 |
| C=C[C@@H](C[C@H](C=C)c1ccc(N)cc1)SC | 0.420 |

## C3H4F3NO2 (±0.008 eV)

| isomer | relative enthalpy (eV) |
| --- | --- |
| O/N=C/COC(F)(F)F | 0.016 |
| O/N=C\COC(F)(F)F | 0.000 |

## C4H9NO3Si (±0.018 eV)

| isomer | relative enthalpy (eV) |
| --- | --- |
| CC(=O)CO[SiH2]C(N)=O | 0.000 |
| O=[N+]([O-])CO[SiH2]C1CC1 | 3.740 |